**Calculated geometry (isolated molecules, Å, at the energy minimum)**

26
C9H14N2O
N -2.053 1.560 1.463
C 0.881 0.387 -0.111
H -0.190 -1.518 -2.165
H -2.842 1.328 -0.440
H -2.361 -0.473 -2.064
C 1.666 1.537 -0.045
C -2.500 0.697 0.381
H -3.359 0.119 0.725
H 0.805 -1.737 0.221
N -0.936 -2.048 -1.732
H -1.080 -0.894 0.658
H 3.558 2.363 0.510
C 2.957 1.466 0.460
H -1.763 1.006 2.258
C 3.472 0.254 0.910
C 2.686 -0.889 0.833
C 1.393 -0.836 0.318
H -2.810 -1.715 -0.892
H -1.237 2.079 1.162
C -1.447 -0.262 -0.153
H 4.474 0.201 1.309
H 3.079 -1.839 1.166
H -1.303 -2.664 -2.444
O -0.364 0.536 -0.657
H 1.249 2.471 -0.394
C -1.974 -1.129 -1.275
SMILES: NCC(CN)Oc1ccccc1

30
C11H14F3NO
C 3.148 -0.806 -0.965
C -2.098 1.186 1.327
C 1.804 1.619 -1.061
H -1.912 0.628 2.251
F -0.463 -3.252 -0.298
H 0.459 0.325 1.771
H 3.667 -1.754 -0.923
N -3.447 0.988 0.798
H -4.114 1.517 1.342
C 2.795 1.338 -1.993
H -2.226 -0.671 -0.715
O -1.181 -1.503 0.875
H 1.285 2.569 -1.098
H -1.978 2.244 1.562
C 2.155 -0.520 -0.034
F -1.282 -3.500 1.680
H 0.451 2.009 1.271
H -0.472 -0.851 -0.961
H -1.141 1.475 -0.559
C -1.370 -2.786 0.569
C 3.470 0.122 -1.948
C 0.364 0.983 0.906
H 1.904 -1.247 0.728
H 3.044 2.068 -2.750
C 1.471 0.694 -0.069
H -3.720 0.018 0.887
C -1.248 -0.587 -0.244
F -2.572 -3.015 0.023
H 4.242 -0.098 -2.672
C -1.035 0.807 0.301
SMILES: NC[C@H](COC(F)(F)F)Cc1ccccc1